Reaction thermochemistry, calculated (isolated molecules, 298.15 K, ±0.03 eV)

{"reaction": "NCOC(=O)C(O)CCCl → C=CC(O)C(=O)OCN + Cl", "heat_of_reaction_ev": 0.655, "delta_g_ev": 0.187}
{"reaction": "CC(Br)C(O)C(=O)OCN → C=CC(O)C(=O)OCN + Br", "heat_of_reaction_ev": 0.820, "delta_g_ev": 0.354}
{"reaction": "CC(O)C(O)C(=O)OCN → C=CC(O)C(=O)OCN + O", "heat_of_reaction_ev": 0.604, "delta_g_ev": 0.120}
{"reaction": "NCOC(=O)C(O)CCO → C=CC(O)C(=O)OCN + O", "heat_of_reaction_ev": 0.382, "delta_g_ev": -0.071}
{"reaction": "CC(O)COC(=O)C(O)S → C=CCOC(=O)C(O)S + O", "heat_of_reaction_ev": 0.561, "delta_g_ev": 0.082}
{"reaction": "CC(Br)COC(=O)C(O)S → C=CCOC(=O)C(O)S + Br", "heat_of_reaction_ev": 0.856, "delta_g_ev": 0.360}
{"reaction": "C=CCOC(=O)C(O)(S)Cl + Cl → C=CCOC(=O)C(O)S + ClCl", "heat_of_reaction_ev": 1.199, "delta_g_ev": 1.166}
{"reaction": "O=C(OCC1CC=CCC1)C(O)S → C=CCOC(=O)C(O)S + C=CC=C", "heat_of_reaction_ev": 1.803, "delta_g_ev": 1.150}
{"reaction": "CC(O)C(=O)OC(Cl)CO + Cl → CC(O)C(=O)OCCO + ClCl", "heat_of_reaction_ev": 1.228, "delta_g_ev": 1.198}
{"reaction": "CC(O)C(=O)O + OCCO → CC(O)C(=O)OCCO + O", "heat_of_reaction_ev": -0.163, "delta_g_ev": -0.105}
{"reaction": "CC(O)C(=O)OCC=O + [H][H] → CC(O)C(=O)OCCO", "heat_of_reaction_ev": -0.862, "delta_g_ev": -0.498}
{"reaction": "O=C(OCCO)C(O)CCl + Cl → CC(O)C(=O)OCCO + ClCl", "heat_of_reaction_ev": 1.209, "delta_g_ev": 1.145}
{"reaction": "C=CC(=O)OCO + O → CC(O)C(=O)OCO", "heat_of_reaction_ev": -0.502, "delta_g_ev": -0.025}
{"reaction": "CC(O)C(=O)O + OCO → CC(O)C(=O)OCO + O", "heat_of_reaction_ev": -0.149, "delta_g_ev": -0.094}
{"reaction": "CC(=O)OCO + CCO → CC(O)C(=O)OCO + C", "heat_of_reaction_ev": -0.235, "delta_g_ev": -0.113}
{"reaction": "CC(O)C(=O)OC(O)Cl + Cl → CC(O)C(=O)OCO + ClCl", "heat_of_reaction_ev": 1.276, "delta_g_ev": 1.246}
{"reaction": "CC(O)C(=O)OC(S)Cl + Cl → CC(O)C(=O)OCS + ClCl", "heat_of_reaction_ev": 1.077, "delta_g_ev": 1.070}
{"reaction": "CC + O=C(CO)OCS → CC(O)C(=O)OCS + C", "heat_of_reaction_ev": -0.278, "delta_g_ev": -0.230}
{"reaction": "C=CC(=O)OCS + O → CC(O)C(=O)OCS", "heat_of_reaction_ev": -0.506, "delta_g_ev": -0.025}
{"reaction": "CC(O)C(=O)O + OCS → CC(O)C(=O)OCS + O", "heat_of_reaction_ev": -0.142, "delta_g_ev": -0.069}
{"reaction": "CCC(O)C(=O)O + OCF → CCC(O)C(=O)OCF + O", "heat_of_reaction_ev": 0.009, "delta_g_ev": 0.062}
{"reaction": "CCC(=O)C(=O)OCF + [H][H] → CCC(O)C(=O)OCF", "heat_of_reaction_ev": -0.949, "delta_g_ev": -0.552}
{"reaction": "CC + CC(O)C(=O)OCF → CCC(O)C(=O)OCF + C", "heat_of_reaction_ev": -0.138, "delta_g_ev": -0.092}
{"reaction": "O=C(OCF)C(O)CCCl + Cl → CCC(O)C(=O)OCF + ClCl", "heat_of_reaction_ev": 1.234, "delta_g_ev": 1.207}